# Enthalpies of homolysis (calculated, isolated molecules, 298.15 K, some bonds left out, from a machine-learned potential, ±0.5 kcal/mol)

## COP(OC)OCC(F)(F)F

bond: radicals formed, enthalpy of homolysis (kcal/mol)
C-O: COP([O])OC + [CH2]C(F)(F)F, 59.0
C-O: [CH3] + COP([O])OCC(F)(F)F, 59.5
O-P: C[O] + CO[P]OCC(F)(F)F, 96.2
C-C: [CH2]OP(OC)OC + F[C](F)F, 96.9
O-P: CO[P]OC + [O]CC(F)(F)F, 97.1
C-H: COP(OC)O[CH]C(F)(F)F + [H], 97.9
C-H: [CH2]OP(OC)OCC(F)(F)F + [H], 98.7
C-F: COP(OC)OC[C](F)F + [F], 127.1

## COP(OC)OCC1CC1

C-O: COP([O])OC + [CH2]C1CC1, 56.5
C-O: [CH3] + COP([O])OCC1CC1, 57.4
O-P: C[O] + CO[P]OCC1CC1, 94.9
O-P: CO[P]OC + [O]CC1CC1, 95.4
C-H: COP(OC)O[CH]C1CC1 + [H], 95.5
C-C: [CH2]OP(OC)OC + [CH]1CC1, 97.7
C-H: [CH2]OP(OC)OCC1CC1 + [H], 98.0
C-H: COP(OC)OC[C]1CC1 + [H], 107.9
C-H: COP(OC)OCC1[CH]C1 + [H], 109.3

## COP(OC)OCC=O

C-O: COP([O])OC + [CH2]C=O, 50.3
C-O: [CH3] + COP([O])OCC=O, 58.5
C-C: [CH2]OP(OC)OC + [CH]=O, 80.5
C-H: COP(OC)O[CH]C=O + [H], 82.7
C-H: COP(OC)OC[C]=O + [H], 89.1
O-P: C[O] + CO[P]OCC=O, 95.9
O-P: CO[P]OC + [O]CC=O, 96.3
C-H: [CH2]OP(OC)OCC=O + [H], 98.4

## COP(OC)OCCC(=O)O

C-O: [CH3] + COP([O])OCCC(=O)O, 58.7
C-O: COP([O])OC + [CH2]CC(=O)O, 60.0
C-C: [CH2]OP(OC)OC + [CH2]C(=O)O, 86.0
C-C: [CH2]COP(OC)OC + O=[C]O, 94.8
O-P: C[O] + CO[P]OCCC(=O)O, 95.0
C-H: COP(OC)OC[CH]C(=O)O + [H], 97.0
O-P: CO[P]OC + [O]CCC(=O)O, 97.2
C-H: COP(OC)O[CH]CC(=O)O + [H], 98.3
C-H: [CH2]OP(OC)OCCC(=O)O + [H], 98.8
O-H: COP(OC)OCCC([O])=O + [H], 109.9
C-O: COP(OC)OCC[C]=O + [OH], 110.1

## COP(OC)OCCCO

C-O: [CH3] + COP([O])OCCCO, 54.2
C-O: COP([O])OC + [CH2]CCO, 60.8
C-C: [CH2]COP(OC)OC + [CH2]O, 88.9
C-C: [CH2]OP(OC)OC + [CH2]CO, 90.1
O-P: C[O] + CO[P]OCCCO, 93.7
C-H: COP(OC)OCC[CH]O + [H], 94.1
C-H: COP(OC)O[CH]CCO + [H], 95.6
C-O: [CH2]CCOP(OC)OC + [OH], 95.8
O-P: CO[P]OC + [O]CCCO, 96.4
C-H: [CH2]OP(OC)OCCCO + [H], 98.2
C-H: COP(OC)OC[CH]CO + [H], 100.7
O-H: COP(OC)OCCC[O] + [H], 106.6

## COP(OC)OCCF

C-O: [CH3] + COP([O])OCCF, 58.3
C-O: COP([O])OC + [CH2]CF, 59.5
C-C: [CH2]OP(OC)OC + [CH2]F, 90.5
O-P: C[O] + CO[P]OCCF, 95.2
O-P: CO[P]OC + [O]CCF, 97.0
C-H: COP(OC)O[CH]CF + [H], 97.2
C-H: [CH2]OP(OC)OCCF + [H], 98.4
C-H: COP(OC)OC[CH]F + [H], 100.2
C-F: [CH2]COP(OC)OC + [F], 113.5

## COP(OC)OCCN

C-O: [CH3] + COP([O])OCCN, 57.4
C-O: COP([O])OC + [CH2]CN, 60.1
C-C: [CH2]OP(OC)OC + [CH2]N, 81.9
C-N: [CH2]COP(OC)OC + [NH2], 87.2
C-H: COP(OC)OC[CH]N + [H], 91.9
O-P: C[O] + CO[P]OCCN, 95.3
O-P: CO[P]OC + NCC[O], 95.7
C-H: COP(OC)O[CH]CN + [H], 97.0
C-H: [CH2]OP(OC)OCCN + [H], 97.7
N-H: COP(OC)OCC[NH] + [H], 100.8

## COP(OC)OCCO

C-O: COP([O])OC + [CH2]CO, 61.9
C-C: [CH2]OP(OC)OC + [CH2]O, 88.2
C-H: COP(OC)OC[CH]O + [H], 93.8
O-P: C[O] + CO[P]OCCO, 95.8
O-P: CO[P]OC + [O]CCO, 97.5
C-O: [CH2]COP(OC)OC + [OH], 97.7
C-H: [CH2]OP(OC)OCCO + [H], 98.1
C-H: COP(OC)O[CH]CO + [H], 98.8
O-H: COP(OC)OCC[O] + [H], 108.4